## Conformers of C#CCOC(=O)/C=C\CC#N, computed (isolated molecules, atoms numbered as in the SMILES, hydrogens last, ±0.1 kcal/mol)

conformer: shape | energy above the lowest (kcal/mol)
1: C2-C3-O4-C5 80°; C3-O4-C5-O6 2°; O4-C5-C7-C8 180°; C7-C8-C9-C10 -179° | 0.00
2: C2-C3-O4-C5 -79°; C3-O4-C5-O6 -2°; O4-C5-C7-C8 -172°; C7-C8-C9-C10 156° | 0.07
3: C2-C3-O4-C5 -179°; C3-O4-C5-O6 0°; O4-C5-C7-C8 -172°; C7-C8-C9-C10 150° | 0.08
4: C2-C3-O4-C5 -80°; C3-O4-C5-O6 -2°; O4-C5-C7-C8 173°; C7-C8-C9-C10 -146° | 0.14